**Bonds broken and formed (calculated, isolated molecules, 298.15 K, bond dissociation enthalpies in kJ/mol, from a machine-learned potential, ±2 kJ/mol)**

O=CC1CC(CO)OC1=O + hydrogen peroxide (OO) -> OCO + O=CC1CC(O)OC1=O: ΔH -260.2 kJ/mol
  broken: C-C in O=CC1CC(CO)OC1=O 368.2, O-O in hydrogen peroxide (OO) 209.5
  formed: C-O in OCO 412.8, C-O in O=CC1CC(O)OC1=O 425.1

methylcyclohexane (CC1CCCCC1) + hydrogen bromide (Br) -> CC1(Br)CCCCC1 + hydrogen ([H][H]): ΔH 34.9 kJ/mol
  broken: C-H in methylcyclohexane (CC1CCCCC1) 406.9, Br-H in hydrogen bromide (Br) 364.7
  formed: C-Br in CC1(Br)CCCCC1 301.3, H-H in hydrogen ([H][H]) 435.4

NC(=O)Nc1ccncc1 + bromine (BrBr) -> hydrogen bromide (Br) + O=C(NBr)Nc1ccncc1: ΔH 61.2 kJ/mol
  broken: H-N in NC(=O)Nc1ccncc1 449.1, Br-Br in bromine (BrBr) 192.5
  formed: H-Br in hydrogen bromide (Br) 364.7, N-Br in O=C(NBr)Nc1ccncc1 215.7